Geometry and vibrations of CC(=O)N[C@H]1C(=O)NC(=O)[C@H]1c1ccccc1, C12H12N2O3, calculated (gas phase, Å, at the energy minimum)

29
CC(=O)N[C@H]1C(=O)NC(=O)[C@H]1c1ccccc1
C -1.01 0.16 -0.55
C 1.10 -1.28 -0.60
C -2.44 2.01 0.98
C -0.17 -0.81 -1.35
O -1.84 -2.32 -2.33
H -0.22 1.86 -1.58
H 1.72 -0.78 1.34
H -0.76 -3.99 -0.61
H -1.49 3.50 -0.24
H -1.98 -1.33 0.68
C 2.24 0.75 0.05
C -0.88 1.52 -0.79
C -2.57 0.65 1.23
H 0.08 -0.36 -2.30
H -3.24 0.30 2.01
C 0.71 -2.61 0.00
C -1.86 -0.27 0.47
N 1.63 -0.42 0.41
H 1.87 -1.48 -1.36
N -0.36 -3.07 -0.73
O 2.28 1.10 -1.12
H -3.00 2.73 1.57
H 3.65 2.12 0.83
C -1.60 2.45 -0.04
H 2.02 2.30 1.47
O 1.22 -3.17 0.94
H 3.04 0.98 2.05
C -0.92 -2.12 -1.59
C 2.78 1.58 1.18

Frequencies (harmonic, cm-1): 31, 45, 52, 73, 91, 97, 118, 148, 170, 239, 250, 283, 334, 407, 410, 426, 448, 498, 537, 554, 618, 626, 637, 642, 652, 680, 708, 727, 750, 799, 840, 858, 901, 927, 942, 976, 989, 1008, 1015, 1020, 1042, 1055, 1061, 1106, 1174, 1175, 1206, 1210, 1218, 1232, 1270, 1280, 1317, 1340, 1352, 1367, 1379, 1392, 1410, 1477, 1490, 1495, 1535, 1547, 1634, 1653, 1740, 1806, 1849, 3030, 3055, 3125, 3131, 3166, 3170, 3183, 3193, 3200, 3209, 3620, 3632
Zero-point energy: 143.0 kcal/mol
Entropy at 298.15 K (vibrations below 60 cm^-1 counted as 60): 521.4 J/(mol K)
Rotational constants (GHz): 0.554, 0.489, 0.335